Conformers, computed (isolated molecules, atoms numbered as in the SMILES, hydrogens last, ±0.4 kJ/mol)

C=C(C)C/C(=N\CBr)OC:

| conformer | shape | ΔE (kJ/mol) |
| --- | --- | --- |
| 1 | C1-C2-C4-C5 3°; C2-C4-C5-N6 -85°; C5-N6-C7-Br8 -85°; C4-C5-O9-C10 -179° | 0.0 |
| 2 | C1-C2-C4-C5 -124°; C2-C4-C5-N6 82°; C5-N6-C7-Br8 82°; C4-C5-O9-C10 178° | 0.0 |
| 3 | C1-C2-C4-C5 130°; C2-C4-C5-N6 -71°; C5-N6-C7-Br8 106°; C4-C5-O9-C10 -178° | 3.8 |
| 4 | C1-C2-C4-C5 124°; C2-C4-C5-N6 133°; C5-N6-C7-Br8 -81°; C4-C5-O9-C10 -179° | 3.8 |
| 5 | C1-C2-C4-C5 113°; C2-C4-C5-N6 106°; C5-N6-C7-Br8 81°; C4-C5-O9-C10 178° | 4.1 |

C=C(C)C/C(=N\CC#N)OC:

| conformer | shape | ΔE (kJ/mol) |
| --- | --- | --- |
| 1 | C1-C2-C4-C5 125°; C2-C4-C5-N6 -78°; C5-N6-C7-C8 -74°; C4-C5-O10-C11 -178° | 0.0 |
| 2 | C1-C2-C4-C5 0°; C2-C4-C5-N6 82°; C5-N6-C7-C8 78°; C4-C5-O10-C11 179° | 0.1 |
| 3 | C1-C2-C4-C5 -129°; C2-C4-C5-N6 68°; C5-N6-C7-C8 -100°; C4-C5-O10-C11 178° | 1.5 |
| 4 | C1-C2-C4-C5 -2°; C2-C4-C5-N6 -75°; C5-N6-C7-C8 117°; C4-C5-O10-C11 -178° | 2.9 |
| 5 | C1-C2-C4-C5 -122°; C2-C4-C5-N6 76°; C5-N6-C7-C8 169°; C4-C5-O10-C11 178° | 4.1 |

C=C(C)C/C(=N/CCC#N)OC:

| conformer | shape | ΔE (kJ/mol) |
| --- | --- | --- |
| 1 | C1-C2-C4-C5 -130°; C2-C4-C5-N6 -111°; C5-N6-C7-C8 98°; N6-C7-C8-C9 -63°; C4-C5-O11-C12 32° | 0.0 |
| 2 | C1-C2-C4-C5 9°; C2-C4-C5-N6 -111°; C5-N6-C7-C8 97°; N6-C7-C8-C9 -61°; C4-C5-O11-C12 26° | 0.8 |
| 3 | C1-C2-C4-C5 -10°; C2-C4-C5-N6 103°; C5-N6-C7-C8 178°; N6-C7-C8-C9 -180°; C4-C5-O11-C12 -9° | 3.3 |
| 4 | C1-C2-C4-C5 130°; C2-C4-C5-N6 102°; C5-N6-C7-C8 179°; N6-C7-C8-C9 -180°; C4-C5-O11-C12 -14° | 3.5 |

C=C(C)C/C(=N\CCC#N)OC:

| conformer | shape | ΔE (kJ/mol) |
| --- | --- | --- |
| 1 | C1-C2-C4-C5 -1°; C2-C4-C5-N6 79°; C5-N6-C7-C8 110°; N6-C7-C8-C9 -67°; C4-C5-O11-C12 179° | 0.0 |
| 2 | C1-C2-C4-C5 128°; C2-C4-C5-N6 -77°; C5-N6-C7-C8 -110°; N6-C7-C8-C9 68°; C4-C5-O11-C12 -179° | 0.8 |
| 3 | C1-C2-C4-C5 122°; C2-C4-C5-N6 -76°; C5-N6-C7-C8 108°; N6-C7-C8-C9 179°; C4-C5-O11-C12 -177° | 1.8 |
| 4 | C1-C2-C4-C5 -1°; C2-C4-C5-N6 85°; C5-N6-C7-C8 -169°; N6-C7-C8-C9 -179°; C4-C5-O11-C12 178° | 3.4 |
| 5 | C1-C2-C4-C5 120°; C2-C4-C5-N6 -79°; C5-N6-C7-C8 -169°; N6-C7-C8-C9 -180°; C4-C5-O11-C12 -178° | 3.5 |

C=C(C)C/C(=N/CCOC)OC:

| conformer | shape | ΔE (kJ/mol) |
| --- | --- | --- |
| 1 | C1-C2-C4-C5 130°; C2-C4-C5-N6 104°; C5-N6-C7-C8 100°; N6-C7-C8-O9 -64°; C7-C8-O9-C10 -77° | 0.0 |
| 2 | C1-C2-C4-C5 131°; C2-C4-C5-N6 103°; C5-N6-C7-C8 113°; N6-C7-C8-O9 -68°; C7-C8-O9-C10 175° | 0.9 |
| 3 | C1-C2-C4-C5 -9°; C2-C4-C5-N6 104°; C5-N6-C7-C8 -177°; N6-C7-C8-O9 -180°; C7-C8-O9-C10 -180° | 1.5 |
| 4 | C1-C2-C4-C5 130°; C2-C4-C5-N6 108°; C5-N6-C7-C8 -135°; N6-C7-C8-O9 71°; C7-C8-O9-C10 -176° | 3.9 |
| 5 | C1-C2-C4-C5 7°; C2-C4-C5-N6 -105°; C5-N6-C7-C8 -87°; N6-C7-C8-O9 -175°; C7-C8-O9-C10 -180° | 4.1 |

C=C(C)C/C(=N/CF)OC:

| conformer | shape | ΔE (kJ/mol) |
| --- | --- | --- |
| 1 | C1-C2-C4-C5 130°; C2-C4-C5-N6 102°; C5-N6-C7-F8 -179°; C4-C5-O9-C10 -13° | 0.0 |
| 2 | C1-C2-C4-C5 -11°; C2-C4-C5-N6 103°; C5-N6-C7-F8 -180°; C4-C5-O9-C10 -10° | 0.3 |
| 3 | C1-C2-C4-C5 113°; C2-C4-C5-N6 -5°; C5-N6-C7-F8 -178°; C4-C5-O9-C10 -1° | 4.4 |